**Conformers (calculated, gas phase, atoms numbered as in the SMILES, hydrogens last, machine-learned potential, ±0.1 kcal/mol)**

CS(=O)(=O)[C@H]1CCC=C[C@H]1C(F)F:

conformer,shape,energy above the lowest (kcal/mol)
1,C1-S2-C5-C6 71°; C9-C10-C11-F12 -60°,0.00
2,C1-S2-C5-C6 -44°; C9-C10-C11-F12 65°,0.06
3,C1-S2-C5-C6 140°; C9-C10-C11-F12 -179°,0.61
4,C1-S2-C5-C6 177°; C9-C10-C11-F12 -62°,1.10
5,C1-S2-C5-C6 -78°; C9-C10-C11-F12 -73°,2.15

CS(=O)(=O)[C@H]1CCC=C[C@@H]1C(F)F:

conformer,shape,energy above the lowest (kcal/mol)
1,C1-S2-C5-C6 65°; C9-C10-C11-F12 -61°,0.00
2,C1-S2-C5-C6 -55°; C9-C10-C11-F12 59°,0.47
3,C1-S2-C5-C6 141°; C9-C10-C11-F12 -67°,1.32
4,C1-S2-C5-C6 71°; C9-C10-C11-F12 -71°,1.33
5,C1-S2-C5-C6 -78°; C9-C10-C11-F12 55°,1.42

C[C@H](O[C@H](Oc1ncncn1)C1CCN(C(N)=O)CC1)[Si](C)(C)C:

conformer,shape,energy above the lowest (kcal/mol)
1,C1-C2-O3-C4 104°; C2-O3-C4-O5 -72°; O3-C4-O5-C6 109°; C4-O5-C6-N7 -178°; O3-C4-C12-C13 177°,0.00
2,C1-C2-O3-C4 102°; C2-O3-C4-O5 58°; O3-C4-O5-C6 81°; C4-O5-C6-N7 8°; O3-C4-C12-C13 176°,1.19
3,C1-C2-O3-C4 96°; C2-O3-C4-O5 -73°; O3-C4-O5-C6 155°; C4-O5-C6-N7 4°; O3-C4-C12-C13 -65°,3.57
4,C1-C2-O3-C4 101°; C2-O3-C4-O5 -69°; O3-C4-O5-C6 116°; C4-O5-C6-N7 12°; O3-C4-C12-C13 -179°,4.35
5,C1-C2-O3-C4 72°; C2-O3-C4-O5 -90°; O3-C4-O5-C6 130°; C4-O5-C6-N7 5°; O3-C4-C12-C13 177°,4.69

COCCO[C@]1(C(F)(F)[N+](=O)[O-])[C@H](F)[C@@H](O)[C@H]1/C(O)=N\O:

conformer,shape,energy above the lowest (kcal/mol)
1,C1-O2-C3-C4 -176°; O2-C3-C4-O5 70°; C3-C4-O5-C6 -129°; C4-O5-C6-C7 -74°; O5-C6-C7-F8 -167°,0.00
2,C1-O2-C3-C4 175°; O2-C3-C4-O5 -72°; C3-C4-O5-C6 -171°; C4-O5-C6-C7 -67°; O5-C6-C7-F8 -162°; hydrogen bond O16-H···O21 1.90 Å,5.38
3,C1-O2-C3-C4 -176°; O2-C3-C4-O5 -57°; C3-C4-O5-C6 -58°; C4-O5-C6-C7 -58°; O5-C6-C7-F8 -167°,6.50
4,C1-O2-C3-C4 175°; O2-C3-C4-O5 -74°; C3-C4-O5-C6 154°; C4-O5-C6-C7 -89°; O5-C6-C7-F8 51°,6.97